# Computed conformers (gas phase, atoms numbered as in the SMILES, hydrogens last, ±0.4 kJ/mol)

## CC(C)[C@H]1CC[C@@H]2CC[C@H]2[C@@H]1N(N)C(C)C

{"conformer": "1", "shape": "C1-C2-C4-C5 -65°; C10-C11-N12-N13 -58°; C11-N12-N13-H36 90°; C11-N12-C14-C15 175°; C2 on C4 equatorial; C8 on C7 equatorial; C9 on C10 equatorial; N12 on C11 equatorial", "relative_energy_kj_per_mol": 0.0}
{"conformer": "2", "shape": "C1-C2-C4-C5 -82°; C10-C11-N12-N13 -57°; C11-N12-N13-H36 -150°; C11-N12-C14-C15 172°; C2 on C4 equatorial; C8 on C7 equatorial; C9 on C10 equatorial; N12 on C11 equatorial", "relative_energy_kj_per_mol": 4.0}
{"conformer": "3", "shape": "C1-C2-C4-C5 -54°; C10-C11-N12-N13 -39°; C11-N12-N13-H36 90°; C11-N12-C14-C15 65°; C2 on C4 equatorial; C8 on C7 equatorial; C9 on C10 equatorial; N12 on C11 equatorial", "relative_energy_kj_per_mol": 9.1}
{"conformer": "4", "shape": "C1-C2-C4-C5 147°; C10-C11-N12-N13 -46°; C11-N12-N13-H36 -77°; C11-N12-C14-C15 -83°; C2 on C4 equatorial; C8 on C7 equatorial; C9 on C10 equatorial; N12 on C11 equatorial", "relative_energy_kj_per_mol": 10.3}
{"conformer": "5", "shape": "C1-C2-C4-C5 -84°; C10-C11-N12-N13 72°; C11-N12-N13-H36 -40°; C11-N12-C14-C15 -159°; C2 on C4 equatorial; C8 on C7 equatorial; C9 on C10 equatorial; N12 on C11 equatorial", "relative_energy_kj_per_mol": 15.1}

## CC(C)[C@H]1CC[C@@H]2CC[C@@H]2[C@H]1N(N)C(C)C

{"conformer": "1", "shape": "C1-C2-C4-C5 175°; C10-C11-N12-N13 63°; C11-N12-N13-H36 154°; C11-N12-C14-C15 -165°", "relative_energy_kj_per_mol": 0.0}
{"conformer": "2", "shape": "C1-C2-C4-C5 52°; C10-C11-N12-N13 61°; C11-N12-N13-H36 -37°; C11-N12-C14-C15 -164°", "relative_energy_kj_per_mol": 2.1}
{"conformer": "3", "shape": "C1-C2-C4-C5 85°; C10-C11-N12-N13 37°; C11-N12-N13-H36 -92°; C11-N12-C14-C15 64°", "relative_energy_kj_per_mol": 5.7}
{"conformer": "4", "shape": "C1-C2-C4-C5 52°; C10-C11-N12-N13 -64°; C11-N12-N13-H36 -77°; C11-N12-C14-C15 158°", "relative_energy_kj_per_mol": 9.3}
{"conformer": "5", "shape": "C1-C2-C4-C5 167°; C10-C11-N12-N13 -152°; C11-N12-N13-H36 -101°; C11-N12-C14-C15 99°", "relative_energy_kj_per_mol": 21.1}

## CC(C)[C@H]1CC[C@H]2CCNCCC[C@@H]2C1

{"conformer": "1", "shape": "C1-C2-C4-C5 59°; C2 on C4 axial; C8 on C7 equatorial; C13 on C14 equatorial", "relative_energy_kj_per_mol": 0.0}
{"conformer": "2", "shape": "C1-C2-C4-C5 57°", "relative_energy_kj_per_mol": 5.4}
{"conformer": "3", "shape": "C1-C2-C4-C5 172°", "relative_energy_kj_per_mol": 8.7}
{"conformer": "4", "shape": "C1-C2-C4-C5 58°", "relative_energy_kj_per_mol": 10.0}
{"conformer": "5", "shape": "C1-C2-C4-C5 -79°; C2 on C4 axial; C8 on C7 equatorial; C13 on C14 equatorial", "relative_energy_kj_per_mol": 11.2}

## CC(C)[C@H]1CC[C@H]2COCC[C@H]2[C@@]1(C)P(C)C

{"conformer": "1", "shape": "C1-C2-C4-C5 132°; C12-C13-P15-C16 -54°; C2 on C4 axial; C8 on C7 equatorial; C11 on C12 axial; C14 on C13 axial; P15 on C13 equatorial; C6 on C7 axial; C13 on C12 equatorial", "relative_energy_kj_per_mol": 0.0}
{"conformer": "2", "shape": "C1-C2-C4-C5 -59°; C12-C13-P15-C16 -162°; C2 on C4 axial; C8 on C7 equatorial; C11 on C12 axial; C14 on C13 axial; P15 on C13 equatorial; C6 on C7 axial; C13 on C12 equatorial", "relative_energy_kj_per_mol": 6.2}
{"conformer": "3", "shape": "C1-C2-C4-C5 78°; C12-C13-P15-C16 -178°; C2 on C4 axial; C8 on C7 equatorial; C11 on C12 axial; C14 on C13 axial; P15 on C13 equatorial; C6 on C7 axial; C13 on C12 equatorial", "relative_energy_kj_per_mol": 12.0}
{"conformer": "4", "shape": "C1-C2-C4-C5 13°; C12-C13-P15-C16 -50°; C2 on C4 axial; C8 on C7 equatorial; C11 on C12 axial; C14 on C13 axial; P15 on C13 equatorial; C6 on C7 axial; C13 on C12 equatorial", "relative_energy_kj_per_mol": 19.8}
{"conformer": "5", "shape": "C1-C2-C4-C5 -79°; C12-C13-P15-C16 -54°; C2 on C4 axial; C8 on C7 equatorial; C11 on C12 axial; C14 on C13 axial; P15 on C13 equatorial; C6 on C7 axial; C13 on C12 equatorial", "relative_energy_kj_per_mol": 19.9}

## CC(C)[C@H]1CC[C@H]2COCC[C@@H]2[C@]1(C)P(C)C

{"conformer": "1", "shape": "C1-C2-C4-C5 147°; C12-C13-P15-C16 -161°", "relative_energy_kj_per_mol": 0.0}
{"conformer": "2", "shape": "C1-C2-C4-C5 -39°; C12-C13-P15-C16 89°", "relative_energy_kj_per_mol": 0.7}
{"conformer": "3", "shape": "C1-C2-C4-C5 56°; C12-C13-P15-C16 -161°", "relative_energy_kj_per_mol": 4.4}
{"conformer": "4", "shape": "C1-C2-C4-C5 -37°; C12-C13-P15-C16 -39°", "relative_energy_kj_per_mol": 7.1}
{"conformer": "5", "shape": "C1-C2-C4-C5 -40°; C12-C13-P15-C16 85°", "relative_energy_kj_per_mol": 9.0}

## CC(C)[C@H]1CC[C@@H]2COCC[C@H]2[C@]1(C)P(C)C

{"conformer": "1", "shape": "C1-C2-C4-C5 90°; C12-C13-P15-C16 82°; C2 on C4 equatorial; C8 on C7 equatorial; C11 on C12 equatorial; C14 on C13 axial; P15 on C13 equatorial; C6 on C7 equatorial; C13 on C12 equatorial", "relative_energy_kj_per_mol": 0.0}
{"conformer": "2", "shape": "C1-C2-C4-C5 -41°; C12-C13-P15-C16 158°; C2 on C4 equatorial; C8 on C7 equatorial; C11 on C12 equatorial; C14 on C13 axial; P15 on C13 equatorial; C6 on C7 equatorial; C13 on C12 equatorial", "relative_energy_kj_per_mol": 2.3}
{"conformer": "3", "shape": "C1-C2-C4-C5 89°; C12-C13-P15-C16 -161°; C2 on C4 equatorial; C8 on C7 equatorial; C11 on C12 equatorial; C14 on C13 axial; P15 on C13 equatorial; C6 on C7 equatorial; C13 on C12 equatorial", "relative_energy_kj_per_mol": 11.6}
{"conformer": "4", "shape": "C1-C2-C4-C5 -34°; C12-C13-P15-C16 63°; C2 on C4 equatorial; C8 on C7 equatorial; C11 on C12 equatorial; C14 on C13 axial; P15 on C13 axial; C6 on C7 equatorial; C13 on C12 equatorial", "relative_energy_kj_per_mol": 17.1}